## Bond dissociation enthalpy by substituent (computed, isolated molecules, 298.15 K, machine-learned potential, ±2 kJ/mol)

| substituent | molecule | product | bond dissociation enthalpy (kJ/mol) |
| --- | --- | --- | --- |
| methyl | CCSCN(C)C | CC[S] + [CH2]N(C)C | 277 |
| methoxy | COCSCN(C)C | COC[S] + [CH2]N(C)C | 282 |
| trifluoromethyl | CN(C)CSCC(F)(F)F | [CH2]N(C)C + FC(F)(F)C[S] | 287 |
| 2-furyl | CN(C)CSCc1ccco1 | [CH2]N(C)C + [S]Cc1ccco1 | 288 |
| phenyl | CN(C)CSCc1ccccc1 | [CH2]N(C)C + [S]Cc1ccccc1 | 290 |
| bromo | CN(C)CSCBr | [CH2]N(C)C + [S]CBr | 290 |
| nitro | CN(C)CSC[N+](=O)[O-] | [CH2]N(C)C + O=[N+]([O-])C[S] | 294 |
| cyano | CN(C)CSCC#N | [CH2]N(C)C + N#CC[S] | 294 |

| substituent | molecule | product | bond dissociation enthalpy (kJ/mol) |
| --- | --- | --- | --- |
| methoxy | COc1ccc(C(C)=O)s1 | COc1c[c]c(C(C)=O)s1 + [H] | 480 |
| benzyl | CC(=O)c1ccc(Cc2ccccc2)s1 | CC(=O)c1[c]cc(Cc2ccccc2)s1 + [H] | 480 |
| acetamido | CC(=O)Nc1ccc(C(C)=O)s1 | CC(=O)Nc1c[c]c(C(C)=O)s1 + [H] | 481 |
| vinyl | C=Cc1ccc(C(C)=O)s1 | C=Cc1c[c]c(C(C)=O)s1 + [H] | 482 |
| formyl | CC(=O)c1ccc(C=O)s1 | CC(=O)c1[c]cc(C=O)s1 + [H] | 483 |
| carbamoyl | CC(=O)c1ccc(C(N)=O)s1 | CC(=O)c1[c]cc(C(N)=O)s1 + [H] | 483 |
| methoxycarbonyl | COC(=O)c1ccc(C(C)=O)s1 | COC(=O)c1c[c]c(C(C)=O)s1 + [H] | 483 |
| carboxy | CC(=O)c1ccc(C(=O)O)s1 | CC(=O)c1[c]cc(C(=O)O)s1 + [H] | 484 |